Conformers (computed, isolated molecules, atoms numbered as in the SMILES, hydrogens last, ±0.1 kcal/mol)

**NNCC(=O)N[C@@H]1CC[C@H](CC(=O)c2nnn(C(=O)O)n2)CS1**

conformer  shape                                                                                                                                                           relative energy (kcal/mol)
1          H24-N1-N2-C3 -85°; N1-N2-C3-C4 173°; N2-C3-C4-O5 162°; C3-C4-N6-C7 -172°; C4-N6-C7-C8 -77°; N6 on C7 axial; C11 on C10 equatorial                               0.00
2          H24-N1-N2-C3 -161°; N1-N2-C3-C4 80°; N2-C3-C4-O5 -163°; C3-C4-N6-C7 176°; C4-N6-C7-C8 62°; hydrogen bond O20-H···N16 2.04 Å                                     2.79
3          H24-N1-N2-C3 41°; N1-N2-C3-C4 -61°; N2-C3-C4-O5 -6°; C3-C4-N6-C7 15°; C4-N6-C7-C8 -163°; N6 on C7 axial; C11 on C10 equatorial; hydrogen bond N1-H···O5 2.30 Å  3.50
4          H24-N1-N2-C3 -84°; N1-N2-C3-C4 -167°; N2-C3-C4-O5 -160°; C3-C4-N6-C7 -180°; C4-N6-C7-C8 -84°                                                                    4.37
5          H24-N1-N2-C3 -170°; N1-N2-C3-C4 -63°; N2-C3-C4-O5 -161°; C3-C4-N6-C7 173°; C4-N6-C7-C8 75°; N6 on C7 axial; C11 on C10 equatorial                               4.92

**OCCCOc1ccccc1**

conformer  shape                                                                                      relative energy (kcal/mol)
1          H12-O1-C2-C3 47°; O1-C2-C3-C4 -74°; C2-C3-C4-O5 60°; C3-C4-O5-C6 -180°; C4-O5-C6-C7 180°   0.00
2          H12-O1-C2-C3 172°; O1-C2-C3-C4 -65°; C2-C3-C4-O5 -66°; C3-C4-O5-C6 180°; C4-O5-C6-C7 179°  0.65
3          H12-O1-C2-C3 83°; O1-C2-C3-C4 -58°; C2-C3-C4-O5 -56°; C3-C4-O5-C6 179°; C4-O5-C6-C7 0°     0.93
4          H12-O1-C2-C3 69°; O1-C2-C3-C4 63°; C2-C3-C4-O5 68°; C3-C4-O5-C6 -179°; C4-O5-C6-C7 2°      1.32
5          H12-O1-C2-C3 -174°; O1-C2-C3-C4 -175°; C2-C3-C4-O5 -62°; C3-C4-O5-C6 178°; C4-O5-C6-C7 2°  1.55

**COc1ccc(CCC#N)cc1**

conformer  shape                                                  relative energy (kcal/mol)
1          C1-O2-C3-C4 -179°; C5-C6-C7-C8 -87°; C6-C7-C8-C9 -65°  0.00
2          C1-O2-C3-C4 179°; C5-C6-C7-C8 87°; C6-C7-C8-C9 -180°   0.09
3          C1-O2-C3-C4 -180°; C5-C6-C7-C8 87°; C6-C7-C8-C9 -65°   0.23